**Calculated enthalpies of homolysis (gas phase, 298.15 K, some bonds left out, ±2 kJ/mol)**

CP(C)C=CCBr

| bond | radicals formed | enthalpy of homolysis (kJ/mol) |
| --- | --- | --- |
| C-Br | [CH2]C=CP(C)C + bromine atom ([Br]) | 233.5 |
| C-P | methyl radical ([CH3]) + C[P]C=CCBr | 292.1 |
| C-H | CP(C)C=C[CH]Br + hydrogen atom ([H]) | 355.5 |
| C-P | C[P]C + [CH]=CCBr | 356.6 |
| C-H | [CH2]P(C)C=CCBr + hydrogen atom ([H]) | 409.4 |
| C-C | [CH]=CP(C)C + [CH2]Br | 416.4 |
| C-H | CP(C)[C]=CCBr + hydrogen atom ([H]) | 427.1 |
| C-H | CP(C)C=[C]CBr + hydrogen atom ([H]) | 451.9 |

NC(=O)c1c[nH]c(-c2ccccc2)n1

| bond | radicals formed | enthalpy of homolysis (kJ/mol) |
| --- | --- | --- |
| N-H | NC(=O)C1=C[N]C(c2ccccc2)=N1 + hydrogen atom ([H]) | 377.4 |
| C-N | amino radical ([NH2]) + O=[C]c1c[nH]c(-c2ccccc2)n1 | 431.4 |
| C-C | N[C]=O + [c]1c[nH]c(-c2ccccc2)n1 | 462.5 |
| C-H | NC(=O)c1c[nH]c(-c2[c]cccc2)n1 + hydrogen atom ([H]) | 466.1 |
| C-H | NC(=O)c1c[nH]c(-c2c[c]ccc2)n1 + hydrogen atom ([H]) | 472.1 |
| C-H | NC(=O)c1c[nH]c(-c2cc[c]cc2)n1 + hydrogen atom ([H]) | 473.4 |
| N-H | [NH]C(=O)c1c[nH]c(-c2ccccc2)n1 + hydrogen atom ([H]) | 482.7 |
| C-H | NC(=O)c1[c][nH]c(-c2ccccc2)n1 + hydrogen atom ([H]) | 510.8 |
| C-C | NC(=O)c1c[nH][c]n1 + phenyl radical ([c]1ccccc1) | 523.1 |

COC(C[N+](=O)[O-])=NCCCO

| bond | radicals formed | enthalpy of homolysis (kJ/mol) |
| --- | --- | --- |
| C-N | [CH2]C(=NCCCO)OC + O=[N+][O-] | 210.4 |
| C-O | methyl radical ([CH3]) + [O]C(C[N+](=O)[O-])=NCCCO | 307.8 |
| C-C | [CH2]N=C(C[N+](=O)[O-])OC + [CH2]CO | 339.4 |
| C-N | COC(=[N])C[N+](=O)[O-] + [CH2]CCO | 353.4 |
| C-H | COC(C[N+](=O)[O-])=N[CH]CCO + hydrogen atom ([H]) | 363.8 |
| C-C | [CH2]CN=C(C[N+](=O)[O-])OC + [CH2]O | 375.7 |
| C-C | CO[C]=NCCCO + [CH2][N+](=O)[O-] | 381.6 |
| C-H | COC(C[N+](=O)[O-])=NCC[CH]O + hydrogen atom ([H]) | 391.4 |
| C-O | [CH2]CCN=C(C[N+](=O)[O-])OC + hydroxyl radical ([OH]) | 403.6 |
| C-H | COC([CH][N+](=O)[O-])=NCCCO + hydrogen atom ([H]) | 408.3 |
| C-O | methoxy radical (C[O]) + O=[N+]([O-])C[C]=NCCCO | 409.6 |
| C-H | [CH2]OC(C[N+](=O)[O-])=NCCCO + hydrogen atom ([H]) | 417.4 |
| C-H | COC(C[N+](=O)[O-])=NC[CH]CO + hydrogen atom ([H]) | 419.0 |
| O-H | COC(C[N+](=O)[O-])=NCCC[O] + hydrogen atom ([H]) | 440.7 |

COC(=O)c1cccc(C(=O)CCN)c1

| bond | radicals formed | enthalpy of homolysis (kJ/mol) |
| --- | --- | --- |
| C-C | [CH2]C(=O)c1cccc(C(=O)OC)c1 + [CH2]N | 327.4 |
| C-C | COC(=O)c1cccc([C]=O)c1 + [CH2]CN | 362.0 |
| C-N | [CH2]CC(=O)c1cccc(C(=O)OC)c1 + amino radical ([NH2]) | 363.5 |
| C-O | methyl radical ([CH3]) + NCCC(=O)c1cccc(C([O])=O)c1 | 368.8 |
| C-H | COC(=O)c1cccc(C(=O)C[CH]N)c1 + hydrogen atom ([H]) | 386.8 |
| C-H | COC(=O)c1cccc(C(=O)[CH]CN)c1 + hydrogen atom ([H]) | 390.2 |
| C-C | COC(=O)c1c[c]ccc1 + NCC[C]=O | 413.3 |
| C-H | [CH2]OC(=O)c1cccc(C(=O)CCN)c1 + hydrogen atom ([H]) | 415.6 |
| N-H | COC(=O)c1cccc(C(=O)CC[NH])c1 + hydrogen atom ([H]) | 421.9 |
| C-O | methoxy radical (C[O]) + NCCC(=O)c1cccc([C]=O)c1 | 422.7 |
| C-C | CO[C]=O + NCCC(=O)c1c[c]ccc1 | 451.1 |
| C-H | COC(=O)c1cc[c]c(C(=O)CCN)c1 + hydrogen atom ([H]) | 472.2 |
| C-H | COC(=O)c1[c]c(C(=O)CCN)ccc1 + hydrogen atom ([H]) | 472.4 |
| C-H | COC(=O)c1c[c]cc(C(=O)CCN)c1 + hydrogen atom ([H]) | 472.7 |
| C-H | COC(=O)c1[c]ccc(C(=O)CCN)c1 + hydrogen atom ([H]) | 476.4 |

COC1CCCC(Br)O1

| bond | radicals formed | enthalpy of homolysis (kJ/mol) |
| --- | --- | --- |
| C-Br | COC1CCC[CH]O1 + bromine atom ([Br]) | 294.7 |
| C-O | methyl radical ([CH3]) + [O]C1CCCC(Br)O1 | 350.9 |
| C-O | methoxy radical (C[O]) + BrC1CCC[CH]O1 | 381.6 |
| C-H | CO[C]1CCCC(Br)O1 + hydrogen atom ([H]) | 401.1 |
| C-H | COC1CCC[C](Br)O1 + hydrogen atom ([H]) | 406.9 |
| C-H | [CH2]OC1CCCC(Br)O1 + hydrogen atom ([H]) | 410.6 |
| C-H | COC1C[CH]CC(Br)O1 + hydrogen atom ([H]) | 417.2 |
| C-H | COC1[CH]CCC(Br)O1 + hydrogen atom ([H]) | 424.6 |

CC(C)CC(O)(C#N)CC#N

| bond | radicals formed | enthalpy of homolysis (kJ/mol) |
| --- | --- | --- |
| C-C | CC(C)C[C](O)C#N + [CH2]C#N | 279.5 |
| C-C | [CH2]C(C)C + N#CC[C](O)C#N | 330.4 |
| C-O | CC(C)C[C](C#N)CC#N + hydroxyl radical ([OH]) | 350.3 |
| C-C | methyl radical ([CH3]) + C[CH]CC(O)(C#N)CC#N | 359.8 |
| C-C | isopropyl radical (C[CH]C) + [CH2]C(O)(C#N)CC#N | 372.0 |
| C-H | CC(C)CC(O)(C#N)[CH]C#N + hydrogen atom ([H]) | 399.8 |
| C-H | C[C](C)CC(O)(C#N)CC#N + hydrogen atom ([H]) | 400.4 |
| C-H | CC(C)[CH]C(O)(C#N)CC#N + hydrogen atom ([H]) | 417.1 |
| C-H | [CH2]C(C)CC(O)(C#N)CC#N + hydrogen atom ([H]) | 425.0 |
| O-H | CC(C)CC([O])(C#N)CC#N + hydrogen atom ([H]) | 449.9 |
| C-C | CC(C)C[C](O)CC#N + [C]#N | 457.4 |
| C-C | [CH2]C(O)(C#N)CC(C)C + [C]#N | 501.3 |

CC(C)(C)C1CCC(CF)C1=O

| bond | radicals formed | enthalpy of homolysis (kJ/mol) |
| --- | --- | --- |
| C-C | tert-butyl radical (C[C](C)C) + O=C1[CH]CCC1CF | 324.8 |
| C-C | CC(C)(C)C1CC[CH]C1=O + [CH2]F | 349.1 |
| C-C | methyl radical ([CH3]) + C[C](C)C1CCC(CF)C1=O | 361.5 |
| C-H | CC(C)(C)[C]1CCC(CF)C1=O + hydrogen atom ([H]) | 367.3 |
| C-H | CC(C)(C)C1CC[C](CF)C1=O + hydrogen atom ([H]) | 378.6 |
| C-H | CC(C)(C)C1[CH]CC(CF)C1=O + hydrogen atom ([H]) | 411.3 |
| C-H | CC(C)(C)C1C[CH]C(CF)C1=O + hydrogen atom ([H]) | 414.2 |
| C-H | CC(C)(C)C1CCC([CH]F)C1=O + hydrogen atom ([H]) | 418.1 |
| C-H | [CH2]C(C)(C)C1CCC(CF)C1=O + hydrogen atom ([H]) | 426.4 |
| C-F | [CH2]C1CCC(C(C)(C)C)C1=O + fluorine atom ([F]) | 471.7 |